**Calculated conformers (isolated molecules, atoms numbered as in the SMILES, hydrogens last, ±0.4 kJ/mol)**

O=C(O)CC(O)=S

conformer	shape	energy above the lowest (kJ/mol)
1	O1-C2-O3-H8 0°; O1-C2-C4-C5 -1°; C2-C4-C5-O6 -77°; C4-C5-O6-H11 177°	0.00
2	O1-C2-O3-H8 -1°; O1-C2-C4-C5 135°; C2-C4-C5-O6 -55°; C4-C5-O6-H11 -180°	1.81
3	O1-C2-O3-H8 0°; O1-C2-C4-C5 0°; C2-C4-C5-O6 -1°; C4-C5-O6-H11 1°; hydrogen bond O6-H···O1 1.72 Å	2.67
4	O1-C2-O3-H8 -1°; O1-C2-C4-C5 139°; C2-C4-C5-O6 99°; C4-C5-O6-H11 -178°	3.49
5	O1-C2-O3-H8 175°; O1-C2-C4-C5 -142°; C2-C4-C5-O6 134°; C4-C5-O6-H11 178°	7.94

CC#C/C=C/[C@H](O)C(=O)O

conformer	shape	energy above the lowest (kJ/mol)
1	C4-C5-C6-O7 4°; C5-C6-O7-H17 -117°; C5-C6-C8-O9 119°; C6-C8-O10-H18 179°; hydrogen bond O7-H···O9 2.06 Å	0.00
2	C4-C5-C6-O7 -124°; C5-C6-O7-H17 -116°; C5-C6-C8-O9 114°; C6-C8-O10-H18 179°; hydrogen bond O7-H···O9 2.05 Å	4.28
3	C4-C5-C6-O7 -119°; C5-C6-O7-H17 37°; C5-C6-C8-O9 -69°; C6-C8-O10-H18 3°; hydrogen bond O10-H···O7 1.90 Å	13.09
4	C4-C5-C6-O7 0°; C5-C6-O7-H17 -150°; C5-C6-C8-O9 -49°; C6-C8-O10-H18 178°	13.33
5	C4-C5-C6-O7 3°; C5-C6-O7-H17 67°; C5-C6-C8-O9 -59°; C6-C8-O10-H18 1°; hydrogen bond O10-H···O7 1.91 Å	13.58

CC#C/C=C\[C@H](O)C(=O)O

conformer	shape	energy above the lowest (kJ/mol)
1	C4-C5-C6-O7 -154°; C5-C6-O7-H17 -120°; C5-C6-C8-O9 117°; C6-C8-O10-H18 1°; hydrogen bond O7-H···O9 2.00 Å	0.00
2	C4-C5-C6-O7 -132°; C5-C6-O7-H17 -117°; C5-C6-C8-O9 115°; C6-C8-O10-H18 179°; hydrogen bond O7-H···O9 2.05 Å	2.03
3	C4-C5-C6-O7 45°; C5-C6-O7-H17 -68°; C5-C6-C8-O9 108°; C6-C8-O10-H18 177°	9.14
4	C4-C5-C6-O7 -97°; C5-C6-O7-H17 51°; C5-C6-C8-O9 -56°; C6-C8-O10-H18 -1°; hydrogen bond O10-H···O7 1.89 Å	11.50
5	C4-C5-C6-O7 -110°; C5-C6-O7-H17 54°; C5-C6-C8-O9 -57°; C6-C8-O10-H18 -1°; hydrogen bond O10-H···O7 1.88 Å	11.51